Bonds broken and formed (computed, isolated molecules, 298.15 K, bond dissociation enthalpies in kJ/mol, from a machine-learned potential, ±2 kJ/mol)

OC1CCN(C(F)(F)F)CC1 + N (ammonia) -> NO (hydroxylamine) + FC(F)(F)N1CCCCC1
Broken: O-C in OC1CCN(C(F)(F)F)CC1 400.7, N-H in N (ammonia) 448.6
Formed: O-N in NO (hydroxylamine) 265.9, C-H in FC(F)(F)N1CCCCC1 416.2
ΔH = 849.3 - 682.1 = 167.2 kJ/mol